Computed forces (±0.009 eV/Å), one bond to hydrogen stretched or pressed. Atoms in the order of the SMILES, hydrogens last

| molecule | bond | relaxed length (Å) | length (Å) | force on H, away from its neighbour (eV/Å) | energy above the relaxed shape (eV) |
| --- | --- | --- | --- | --- | --- |
| COC(=O)/C=C\[C@H]1C[C@@H]1CO | O11–H23 | 0.966 | 0.850 | 8.593 | 0.430 |